Bonds broken and formed, calculated (gas phase, 298.15 K, bond dissociation enthalpies in kcal/mol, from a machine-learned potential, ±0.6 kcal/mol)

O=Cc1cccc(NC(=O)CCl)c1 + hydrogen sulfide, S -> O=Cc1cccc(S)c1 + NC(=O)CCl: ΔH 1.6 kcal/mol
  broken: C-N in O=Cc1cccc(NC(=O)CCl)c1 113.5, S-H in hydrogen sulfide, S 90.9
  formed: C-S in O=Cc1cccc(S)c1 87.8, N-H in NC(=O)CCl 115.0